## Computed heats of reaction (isolated molecules, 298.15 K, from a machine-learned potential, ±0.8 kcal/mol)

| reaction | type | reaction enthalpy (kcal/mol) | Gibbs energy of reaction (kcal/mol) | log10 K |
| --- | --- | --- | --- | --- |
| C#CCOC(=O)C(O)C(N)=O + ClCl = C#CCOC(=O)C(O)(Cl)C(N)=O + Cl | chlorination of a saturated carbon | -25.3 | -24.9 | 18.2 |
| C#CCOC(=O)C(O)C(N)=O + ClCl = C#CC(Cl)OC(=O)C(O)C(N)=O + Cl | chlorination of a saturated carbon | -24.5 | -24.1 | 17.7 |
| COCNC(=O)OCS(C)(=O)=O + ClCl = COCNC(=O)OCS(=O)(=O)CCl + Cl | chlorination of a saturated carbon | -23.8 | -22.6 | 16.6 |
| COCNC(=O)OCS(C)(=O)=O + ClCl = COC(Cl)NC(=O)OCS(C)(=O)=O + Cl | chlorination of a saturated carbon | -31.4 | -30.7 | 22.5 |
| Cc1cccc(C(=O)NCCl)c1 + O = Cc1cccc(C(=O)NCO)c1 + Cl | exchange of chlorine for hydroxyl | 0.4 | 1.3 | -0.9 |
| Cc1cccc(C(=O)NCCl)c1 + O[N+](=O)[O-] = Cc1cc(C(=O)NCCl)cc([N+](=O)[O-])c1 + O | nitration of the aromatic ring with nitric acid | -29.8 | -28.3 | 20.7 |
| Cc1cccc(C=O)c1 + O = Cc1cccc(C(O)O)c1 | hydration of the carbonyl group | -3.2 | 8.2 | -6.0 |
| Cc1cccc(C=O)c1 + ClCl = Cc1cccc(C=O)c1Cl + Cl | chlorination of the aromatic ring | -27.9 | -26.9 | 19.7 |
| Cc1cc(CN)n[nH]1 + ClCl = Cc1cc(C(N)Cl)n[nH]1 + Cl | chlorination of a saturated carbon | -34.5 | -33.6 | 24.6 |
| C=COC(C=COc1ccccc1)CC#N + C=CC=C = N#CCC(C=COc1ccccc1)OC1CC=CCC1 | Diels-Alder reaction with 1,3-butadiene | -38.6 | -23.5 | 17.2 |
| C=COC(C=COc1ccccc1)CC#N + ClCl = C=COC(C=COc1ccccc1)C(Cl)C#N + Cl | chlorination of a saturated carbon | -20.7 | -20.0 | 14.7 |
| O=Cc1ccc2cccc(C=O)c2c1 + O = O=Cc1ccc2cccc(C(O)O)c2c1 | hydration of the carbonyl group | -3.9 | 7.5 | -5.5 |
| O=Cc1ccc2cccc(C=O)c2c1 + NO = O=Cc1ccc2cccc(C=NO)c2c1 + O | oxime formation | -12.2 | -10.8 | 8.0 |
| CN(C)c1cccc(NC(=O)CCO)c1 + ClCl = CN(C)c1cccc(NC(=O)C(Cl)CO)c1 + Cl | chlorination of a saturated carbon | -28.1 | -27.0 | 19.8 |
| CN(C)c1cccc(NC(=O)CCO)c1 + O[N+](=O)[O-] = CN(C)c1cccc(NC(=O)CCO)c1[N+](=O)[O-] + O | nitration of the aromatic ring with nitric acid | -24.3 | -22.0 | 16.1 |
| C=COC(S)C=CCC(=O)O + C=CC=C = C=COC(S)C1CC=CCC1CC(=O)O | Diels-Alder reaction with 1,3-butadiene | -40.9 | -25.3 | 18.5 |
| C=COC(S)C=CCC(=O)O + [H][H] = C=COC(S)CCCC(=O)O | hydrogenation of the C=C bond | -30.9 | -22.5 | 16.5 |
| CC(=O)C1CC(C2CC2)C(=O)O1 + [H][H] = CC(O)C1CC(C2CC2)C(=O)O1 | hydrogenation of the C=O bond | -17.7 | -8.4 | 6.2 |
| CC(=O)C1CC(C2CC2)C(=O)O1 + NO = CC(=NO)C1CC(C2CC2)C(=O)O1 + O | oxime formation | -11.8 | -10.3 | 7.5 |
| CC(=O)c1cnc(Br)cn1 + [H][H] = CC(O)c1cnc(Br)cn1 | hydrogenation of the C=O bond | -14.4 | -5.3 | 3.9 |
| CC(=O)c1cnc(Br)cn1 + NO = CC(=NO)c1cnc(Br)cn1 + O | oxime formation | -11.8 | -10.3 | 7.6 |
| CB(C)Cc1ccc(N)cc1 + O[N+](=O)[O-] = CB(C)Cc1ccc(N)c([N+](=O)[O-])c1 + O | nitration of the aromatic ring with nitric acid | -33.3 | -31.7 | 23.3 |